**Calculated acidities of NCc1ccccc1S (gas phase, 298.15 K, ±2 kJ/mol)**

ion formed	atom	deprotonation enthalpy (kJ/mol)
NCc1ccccc1[S-]	S	1403.6